# Computed conformers of COc1cc(CN(/C=N/O)CF)nnn1 (gas phase, atoms numbered as in the SMILES, hydrogens last, from a machine-learned potential, ±0.004 eV)

{"conformer": "1", "shape": "C1-O2-C3-C4 -180°; C4-C5-C6-N7 10°; C5-C6-N7-C8 72°; C6-N7-C8-N9 1°; C8-N9-O10-H23 178°", "delta_e_ev": 0.000}
{"conformer": "2", "shape": "C1-O2-C3-C4 179°; C4-C5-C6-N7 -105°; C5-C6-N7-C8 87°; C6-N7-C8-N9 -5°; C8-N9-O10-H23 -177°", "delta_e_ev": 0.005}
{"conformer": "3", "shape": "C1-O2-C3-C4 -180°; C4-C5-C6-N7 119°; C5-C6-N7-C8 168°; C6-N7-C8-N9 -6°; C8-N9-O10-H23 -179°", "delta_e_ev": 0.087}